# Bonds broken and formed (computed, gas phase, 298.15 K, bond dissociation enthalpies in kJ/mol, machine-learned potential, ±3 kJ/mol)

N#CCCOCc1ccc(C(F)(F)F)cc1 + N -> NCCOCc1ccc(C(F)(F)F)cc1 + C#N; broken C-C in N#CCCOCc1ccc(C(F)(F)F)cc1 508, N-H in N 449; formed C-N in NCCOCc1ccc(C(F)(F)F)cc1 365, C-H in C#N 528; ΔH 957 - 893 = 64 kJ/mol